## Effects of one substituent (calculated, gas phase, 298.15 K, machine-learned potential, ±0.02 eV)

### Bond dissociation enthalpy

| substituent | molecule | product | bond dissociation enthalpy (eV) |
| --- | --- | --- | --- |
| 4-cyanophenyl | COC(Cl)(Cc1ccc(C#N)cc1)OC | C[O] + CO[C](Cl)Cc1ccc(C#N)cc1 | 3.847 |
| 4-chlorophenyl | COC(Cl)(Cc1ccc(Cl)cc1)OC | C[O] + CO[C](Cl)Cc1ccc(Cl)cc1 | 3.857 |
| 4-methylphenyl | COC(Cl)(Cc1ccc(C)cc1)OC | C[O] + CO[C](Cl)Cc1ccc(C)cc1 | 3.865 |
| H | COC(C)(Cl)OC | C[O] + CO[C](C)Cl | 3.866 |
| cyanomethyl | COC(Cl)(CCC#N)OC | C[O] + CO[C](Cl)CCC#N | 3.888 |
| 2-oxopropyl | COC(Cl)(CCC(C)=O)OC | C[O] + CO[C](Cl)CCC(C)=O | 3.893 |

| substituent | molecule | product | bond dissociation enthalpy (eV) |
| --- | --- | --- | --- |
| H | O=C(OCCO)c1ccccc1 | O=C(OCCO)c1[c]cccc1 + [H] | 4.925 |
| hydroxymethyl | O=C(OCCO)c1cccc(CO)c1 | O=C(OCCO)c1[c]ccc(CO)c1 + [H] | 4.925 |
| cyclopropyl | O=C(OCCO)c1cccc(C2CC2)c1 | O=C(OCCO)c1[c]ccc(C2CC2)c1 + [H] | 4.931 |
| carbamoyl | NC(=O)c1cccc(C(=O)OCCO)c1 | NC(=O)c1cc[c]c(C(=O)OCCO)c1 + [H] | 4.934 |
| methoxycarbonyl | COC(=O)c1cccc(C(=O)OCCO)c1 | COC(=O)c1cc[c]c(C(=O)OCCO)c1 + [H] | 4.938 |
| aminomethyl | NCc1cccc(C(=O)OCCO)c1 | NCc1cc[c]c(C(=O)OCCO)c1 + [H] | 4.938 |
| acetyl | CC(=O)c1cccc(C(=O)OCCO)c1 | CC(=O)c1cc[c]c(C(=O)OCCO)c1 + [H] | 4.940 |
| phenyl | O=C(OCCO)c1cccc(-c2ccccc2)c1 | O=C(OCCO)c1[c]ccc(-c2ccccc2)c1 + [H] | 4.941 |
| formyl | O=Cc1cccc(C(=O)OCCO)c1 | O=Cc1cc[c]c(C(=O)OCCO)c1 + [H] | 4.941 |
| carboxy | O=C(O)c1cccc(C(=O)OCCO)c1 | O=C(OCCO)c1[c]ccc(C(=O)O)c1 + [H] | 4.941 |
| ethyl | CCc1cccc(C(=O)OCCO)c1 | CCc1cc[c]c(C(=O)OCCO)c1 + [H] | 4.943 |
| isopropyl | CC(C)c1cccc(C(=O)OCCO)c1 | CC(C)c1cc[c]c(C(=O)OCCO)c1 + [H] | 4.943 |
| methyl | Cc1cccc(C(=O)OCCO)c1 | Cc1cc[c]c(C(=O)OCCO)c1 + [H] | 4.944 |
| methylthio | CSc1cccc(C(=O)OCCO)c1 | CSc1cc[c]c(C(=O)OCCO)c1 + [H] | 4.944 |
| ethynyl | C#Cc1cccc(C(=O)OCCO)c1 | C#Cc1cc[c]c(C(=O)OCCO)c1 + [H] | 4.945 |
| tert-butyl | CC(C)(C)c1cccc(C(=O)OCCO)c1 | CC(C)(C)c1cc[c]c(C(=O)OCCO)c1 + [H] | 4.945 |
| mercapto | O=C(OCCO)c1cccc(S)c1 | O=C(OCCO)c1[c]ccc(S)c1 + [H] | 4.947 |
| acetamido | CC(=O)Nc1cccc(C(=O)OCCO)c1 | CC(=O)Nc1cc[c]c(C(=O)OCCO)c1 + [H] | 4.947 |
| trifluoromethyl | O=C(OCCO)c1cccc(C(F)(F)F)c1 | O=C(OCCO)c1[c]ccc(C(F)(F)F)c1 + [H] | 4.948 |
| vinyl | C=Cc1cccc(C(=O)OCCO)c1 | C=Cc1cc[c]c(C(=O)OCCO)c1 + [H] | 4.948 |
| cyano | N#Cc1cccc(C(=O)OCCO)c1 | N#Cc1cc[c]c(C(=O)OCCO)c1 + [H] | 4.952 |
| acetoxy | CC(=O)Oc1cccc(C(=O)OCCO)c1 | CC(=O)Oc1cc[c]c(C(=O)OCCO)c1 + [H] | 4.955 |
| chloro | O=C(OCCO)c1cccc(Cl)c1 | O=C(OCCO)c1[c]ccc(Cl)c1 + [H] | 4.960 |
| methylsulfonyl | CS(=O)(=O)c1cccc(C(=O)OCCO)c1 | CS(=O)(=O)c1cc[c]c(C(=O)OCCO)c1 + [H] | 4.966 |
| nitro | O=C(OCCO)c1cccc([N+](=O)[O-])c1 | O=C(OCCO)c1[c]ccc([N+](=O)[O-])c1 + [H] | 4.966 |
| bromo | O=C(OCCO)c1cccc(Br)c1 | O=C(OCCO)c1[c]ccc(Br)c1 + [H] | 4.967 |
| fluoro | O=C(OCCO)c1cccc(F)c1 | O=C(OCCO)c1[c]ccc(F)c1 + [H] | 4.967 |
| hydroxy | O=C(OCCO)c1cccc(O)c1 | O=C(OCCO)c1[c]ccc(O)c1 + [H] | 4.968 |
| methoxy | COc1cccc(C(=O)OCCO)c1 | COc1cc[c]c(C(=O)OCCO)c1 + [H] | 4.973 |
| amino | Nc1cccc(C(=O)OCCO)c1 | Nc1cc[c]c(C(=O)OCCO)c1 + [H] | 4.975 |
| dimethylamino | CN(C)c1cccc(C(=O)OCCO)c1 | CN(C)c1cc[c]c(C(=O)OCCO)c1 + [H] | 4.978 |

### Deprotonation enthalpy

| substituent | molecule | product | deprotonation enthalpy (eV) |
| --- | --- | --- | --- |
| nitro | CC(C=O)[N+](=O)[O-] | C[C-](C=O)[N+](=O)[O-] | 14.194 |
| cyano | CC(C#N)C=O | C[C-](C#N)C=O | 14.487 |
| methylsulfonyl | CC(C=O)S(C)(=O)=O | C[C-](C=O)S(C)(=O)=O | 14.551 |
| carbamoyl | CC(C=O)C(N)=O | C[C-](C=O)C(N)=O | 14.653 |
| 4-(trifluoromethyl)phenyl | CC(C=O)c1ccc(C(F)(F)F)cc1 | C[C-](C=O)c1ccc(C(F)(F)F)cc1 | 14.692 |
| 4-pyridyl | CC(C=O)c1ccncc1 | C[C-](C=O)c1ccncc1 | 14.724 |
| dihydroxyboryl | CC(C=O)B(O)O | C[C-](C=O)B(O)O | 14.874 |
| 4-chlorophenyl | CC(C=O)c1ccc(Cl)cc1 | C[C-](C=O)c1ccc(Cl)cc1 | 14.888 |
| trifluoromethyl | CC(C=O)C(F)(F)F | C[C-](C=O)C(F)(F)F | 14.971 |
| 4-fluorophenyl | CC(C=O)c1ccc(F)cc1 | C[C-](C=O)c1ccc(F)cc1 | 15.011 |
| vinyl | C=CC(C)C=O | C=C[C-](C)C=O | 15.035 |
| 2-furyl | CC(C=O)c1ccco1 | C[C-](C=O)c1ccco1 | 15.082 |
| difluoromethyl | CC(C=O)C(F)F | C[C-](C=O)C(F)F | 15.100 |
| phenyl | CC(C=O)c1ccccc1 | C[C-](C=O)c1ccccc1 | 15.138 |
| isopropenyl | C=C(C)C(C)C=O | C=C(C)[C-](C)C=O | 15.185 |
| propynyl | CC#CC(C)C=O | CC#C[C-](C)C=O | 15.208 |
| silyl | CC([SiH3])C=O | C[C-]([SiH3])C=O | 15.227 |
| dimethylphosphino | CC(C=O)P(C)C | C[C-](C=O)P(C)C | 15.241 |
| 2-hydroxyethyl | CC(C=O)CCO | C[C-](C=O)CCO | 15.257 |
| 4-aminophenyl | CC(C=O)c1ccc(N)cc1 | C[C-](C=O)c1ccc(N)cc1 | 15.275 |
| trifluoromethoxy | CC(C=O)OC(F)(F)F | C[C-](C=O)OC(F)(F)F | 15.283 |
| mercapto | CC(S)C=O | C[C-](S)C=O | 15.311 |
| acetamido | CC(=O)NC(C)C=O | CC(=O)N[C-](C)C=O | 15.335 |
| methylthio | CSC(C)C=O | CS[C-](C)C=O | 15.339 |
| 2-oxopropyl | CC(=O)CC(C)C=O | CC(=O)C[C-](C)C=O | 15.343 |
| bromo | CC(Br)C=O | C[C-](Br)C=O | 15.379 |
| trimethylsilyl | CC(C=O)[Si](C)(C)C | C[C-](C=O)[Si](C)(C)C | 15.435 |
| benzyl | CC(C=O)Cc1ccccc1 | C[C-](C=O)Cc1ccccc1 | 15.541 |
| propargyl | C#CCC(C)C=O | C#CC[C-](C)C=O | 15.569 |
| hydroxy | CC(O)C=O | C[C-](O)C=O | 15.617 |
| allyl | C=CCC(C)C=O | C=CC[C-](C)C=O | 15.657 |
| aminomethyl | CC(C=O)CN | C[C-](C=O)CN | 15.663 |
| cyclobutyl | CC(C=O)C1CCC1 | C[C-](C=O)C1CCC1 | 15.697 |
| tert-butyl | CC(C=O)C(C)(C)C | C[C-](C=O)C(C)(C)C | 15.732 |
| dimethylamino | CC(C=O)N(C)C | C[C-](C=O)N(C)C | 15.738 |
| amino | CC(N)C=O | C[C-](N)C=O | 15.750 |
| cyclopropyl | CC(C=O)C1CC1 | C[C-](C=O)C1CC1 | 15.756 |
| isopropyl | CC(C)C(C)C=O | C[C-](C=O)C(C)C | 15.781 |
| ethyl | CCC(C)C=O | CC[C-](C)C=O | 15.798 |
| H | CCC=O (propanal) | C[CH-]C=O | 15.906 |